Reaction enthalpies from bond strengths (calculated, isolated molecules, 298.15 K, bond dissociation enthalpies in kJ/mol, ±2 kJ/mol)

COC(=O)N1CCC(N)CC1 + F → NC1CCN(F)CC1 + COC=O; broken N-C in COC(=O)N1CCC(N)CC1 409, F-H in F 570; formed N-F in NC1CCN(F)CC1 303, C-H in COC=O 416; ΔH 979 - 719 = 260 kJ/mol

CC=Cc1cccc(C=O)c1 + Br → CC=CBr + O=Cc1ccccc1; broken C-C in CC=Cc1cccc(C=O)c1 489, Br-H in Br 365; formed C-Br in CC=CBr 339, C-H in O=Cc1ccccc1 472; ΔH 854 - 811 = 43 kJ/mol

CC(CC#N)CC(F)(F)F + F → CF + N#CCCCC(F)(F)F; broken C-C in CC(CC#N)CC(F)(F)F 377, F-H in F 570; formed C-F in CF 461, C-H in N#CCCCC(F)(F)F 421; ΔH 947 - 882 = 65 kJ/mol